## Electron affinities of radicals (calculated, gas phase, 298.15 K, machine-learned potential, ±0.5 kcal/mol)

radical: anion; electron affinity (kcal/mol)
CCC[C](CCOC)S(C)(=O)=O: CCC[C-](CCOC)S(C)(=O)=O; 40.7
[CH2]S(=O)(=O)C(CCC)CCOC: [CH2-]S(=O)(=O)C(CCC)CCOC; 51.3